Electron affinities of radicals, calculated (isolated molecules, 298.15 K, machine-learned potential, ±0.6 kcal/mol)

{"radical": "C=CC(OC(=O)[CH]C#N)C1CC1", "anion": "C=CC(OC(=O)[CH-]C#N)C1CC1", "electron_affinity_kcal_per_mol": 66.9}
{"radical": "C=CC(OC(=O)[CH]C#N)SC", "anion": "C=CC(OC(=O)[CH-]C#N)SC", "electron_affinity_kcal_per_mol": 72.6}
{"radical": "C=CC(OC(=O)[CH]C(=O)O)c1ccc(N)cc1", "anion": "C=CC(OC(=O)[CH-]C(=O)O)c1ccc(N)cc1", "electron_affinity_kcal_per_mol": 72.5}
{"radical": "C=CC(OC(=O)CC([O])=O)c1ccc(N)cc1", "anion": "C=CC(OC(=O)CC(=O)[O-])c1ccc(N)cc1", "electron_affinity_kcal_per_mol": 90.6}
{"radical": "C=CC(OC(=O)CC(=O)O)c1ccc([NH])cc1", "anion": "C=CC(OC(=O)CC(=O)O)c1ccc([NH-])cc1", "electron_affinity_kcal_per_mol": 52.9}